Bonds broken and formed (computed, gas phase, 298.15 K, bond dissociation enthalpies in kJ/mol, from a machine-learned potential, ±2 kJ/mol):

C#CC(C=C)OC(C)=N + hydrogen, [H][H] → C=CCOC(C)=N + acetylene, C#C; broken C-C in C#CC(C=C)OC(C)=N 439.6, H-H in hydrogen, [H][H] 435.4; formed C-H in C=CCOC(C)=N 347.3, C-H in acetylene, C#C 557.2; ΔH 875.0 - 904.5 = -29.5 kJ/mol

CC(=O)OCC(C)OC(C)=O + hydrogen, [H][H] → CC(=O)OCCOC(C)=O + methane, C; broken C-C in CC(=O)OCC(C)OC(C)=O 383.0, H-H in hydrogen, [H][H] 435.4; formed C-H in CC(=O)OCCOC(C)=O 415.9, C-H in methane, C 438.0; ΔH 818.4 - 853.9 = -35.5 kJ/mol